## Conformers, computed (gas phase, atoms numbered as in the SMILES, hydrogens last, ±0.4 kJ/mol)

### O=C1OC[C@H](c2ccccc2)[C@@H]1[SiH3]

conformer: shape; energy above the lowest (kJ/mol)
- 1: C4-C5-C6-C7 -37°; 0.0
- 2: C4-C5-C6-C7 176°; 5.0

### C[Si](C)(C)[SiH2]OCN

conformer: shape | energy above the lowest (kJ/mol)
- 1: C1-Si2-Si5-O6 60°; Si2-Si5-O6-C7 -180°; Si5-O6-C7-N8 -180°; O6-C7-N8-H22 -60° | 0.0
- 2: C1-Si2-Si5-O6 -55°; Si2-Si5-O6-C7 179°; Si5-O6-C7-N8 -172°; O6-C7-N8-H22 60° | 0.1
- 3: C1-Si2-Si5-O6 52°; Si2-Si5-O6-C7 70°; Si5-O6-C7-N8 -173°; O6-C7-N8-H22 -59° | 4.9
- 4: C1-Si2-Si5-O6 -100°; Si2-Si5-O6-C7 81°; Si5-O6-C7-N8 -50°; O6-C7-N8-H22 154° | 7.1
- 5: C1-Si2-Si5-O6 58°; Si2-Si5-O6-C7 -180°; Si5-O6-C7-N8 -177°; O6-C7-N8-H22 80° | 16.8

### COCCOC(=S)CCOC

- 1: C1-O2-C3-C4 177°; O2-C3-C4-O5 -72°; C3-C4-O5-C6 -179°; C4-O5-C6-S7 -1°; O5-C6-C8-C9 -117° | 0.0
- 2: C1-O2-C3-C4 176°; O2-C3-C4-O5 -70°; C3-C4-O5-C6 -179°; C4-O5-C6-S7 2°; O5-C6-C8-C9 121° | 1.9
- 3: C1-O2-C3-C4 177°; O2-C3-C4-O5 -70°; C3-C4-O5-C6 -177°; C4-O5-C6-S7 -1°; O5-C6-C8-C9 -49° | 2.5
- 4: C1-O2-C3-C4 178°; O2-C3-C4-O5 -70°; C3-C4-O5-C6 180°; C4-O5-C6-S7 1°; O5-C6-C8-C9 -82° | 3.2
- 5: C1-O2-C3-C4 -177°; O2-C3-C4-O5 71°; C3-C4-O5-C6 -177°; C4-O5-C6-S7 -1°; O5-C6-C8-C9 -75° | 5.4

### CC[C@]1(F)[C@@H](CNN)CS[C@H]1[N+](=O)[O-]

- 1: C1-C2-C3-F4 176°; C3-C5-C6-N7 -81°; C5-C6-N7-N8 -72°; C6-N7-N8-H24 160°; S10-C11-N12-O13 24° | 0.0
- 2: C1-C2-C3-F4 176°; C3-C5-C6-N7 -83°; C5-C6-N7-N8 -79°; C6-N7-N8-H24 88°; S10-C11-N12-O13 24° | 3.8
- 3: C1-C2-C3-F4 172°; C3-C5-C6-N7 -173°; C5-C6-N7-N8 -83°; C6-N7-N8-H24 158°; S10-C11-N12-O13 -158° | 4.9
- 4: C1-C2-C3-F4 173°; C3-C5-C6-N7 176°; C5-C6-N7-N8 57°; C6-N7-N8-H24 -34°; S10-C11-N12-O13 22° | 8.5
- 5: C1-C2-C3-F4 -179°; C3-C5-C6-N7 -86°; C5-C6-N7-N8 178°; C6-N7-N8-H24 -159°; S10-C11-N12-O13 -158° | 8.8

### CC[C@]1(F)[C@@H](CNN)CS[C@@H]1[N+](=O)[O-]

- 1: C1-C2-C3-F4 -59°; C3-C5-C6-N7 177°; C5-C6-N7-N8 176°; C6-N7-N8-H24 -31°; S10-C11-N12-O13 117° | 0.0
- 2: C1-C2-C3-F4 -59°; C3-C5-C6-N7 68°; C5-C6-N7-N8 -178°; C6-N7-N8-H24 33°; S10-C11-N12-O13 -63° | 2.2
- 3: C1-C2-C3-F4 -59°; C3-C5-C6-N7 179°; C5-C6-N7-N8 -179°; C6-N7-N8-H24 31°; S10-C11-N12-O13 -61° | 3.0
- 4: C1-C2-C3-F4 165°; C3-C5-C6-N7 177°; C5-C6-N7-N8 75°; C6-N7-N8-H24 30°; S10-C11-N12-O13 139° | 3.5
- 5: C1-C2-C3-F4 -59°; C3-C5-C6-N7 -177°; C5-C6-N7-N8 -85°; C6-N7-N8-H24 -86°; S10-C11-N12-O13 -64° | 4.0

### CC(=O)c1cc(-c2ccc(N)cc2)n[nH]1

- 1: C1-C2-C4-C5 0°; C5-C6-C7-C8 172°; C9-C10-N11-H22 27° | 0.0
- 2: C1-C2-C4-C5 -180°; C5-C6-C7-C8 0°; C9-C10-N11-H22 -156° | 13.6